# Calculated acidities of CN=C(CCc1ccccc1)C(=O)O (isolated molecules, 298.15 K, machine-learned potential, ±0.6 kcal/mol)

{"ion_formed": "CN=C(CCc1ccccc1)C(=O)[O-]", "atom": "O", "deprotonation_enthalpy_kcal_per_mol": 336.9}